A distorted molecule: calculated positions (Å), relaxed positions (Å), forces (eV/Å, ±0.009) and work on the way back, half of force times distance (eV); atoms in the order of the SMILES, hydrogens last

OCC/C=C\[C@@H]1C[C@@H]1CCO:

O1: at (0.077, 3.574, 0.316); relaxed (0.060, 3.609, 0.322); force (-0.419, 0.373, 0.284); work (0.011)
C2: at (-1.106, 3.575, 1.133); relaxed (-1.091, 3.554, 1.144); force (2.094, -1.158, 0.573); work (0.031)
C3: at (-1.428, 2.141, 1.544); relaxed (-1.426, 2.124, 1.559); force (2.245, -0.630, 0.293); work (0.010)
C4: at (-1.735, 1.306, 0.350); relaxed (-1.761, 1.288, 0.361); force (1.191, -1.284, -0.589); work (-0.007)
C5: at (-0.884, 0.441, -0.299); relaxed (-0.931, 0.461, -0.288); force (-1.700, 2.333, 1.662); work (0.072)
C6: at (0.486, 0.187, 0.052); relaxed (0.469, 0.175, 0.073); force (0.844, 0.710, 1.456); work (0.004)
C7: at (1.464, -0.261, -1.017); relaxed (1.442, -0.241, -1.007); force (-0.986, 0.296, -0.001); work (0.014)
C8: at (0.991, -1.202, 0.033); relaxed (1.005, -1.241, 0.028); force (-0.427, -1.928, -0.714); work (0.036)
C9: at (0.097, -2.394, -0.338); relaxed (0.133, -2.412, -0.345); force (0.592, -0.457, 0.768); work (0.012)
C10: at (0.887, -3.640, -0.726); relaxed (0.962, -3.625, -0.732); force (3.114, 1.819, 1.257); work (0.127)
O11: at (1.720, -3.427, -1.879); relaxed (1.742, -3.401, -1.895); force (0.324, 1.067, 0.064); work (0.017)
H12: at (-0.109, 2.999, -0.427); relaxed (-0.087, 3.005, -0.413); force (0.000, -0.129, -0.148); work (-0.001)
H13: at (-1.915, 4.011, 0.625); relaxed (-1.952, 4.003, 0.637); force (-1.157, 0.731, -0.657); work (0.015)
H14: at (-0.831, 4.142, 2.017); relaxed (-0.864, 4.158, 2.020); force (-0.179, 0.227, -0.026); work (0.005)
H15: at (-0.521, 1.703, 2.119); relaxed (-0.579, 1.710, 2.106); force (-1.436, 0.822, -0.902); work (0.050)
H16: at (-2.244, 2.143, 2.217); relaxed (-2.278, 2.149, 2.241); force (-0.952, -0.035, 0.720); work (0.025)
H17: at (-2.730, 1.394, -0.041); relaxed (-2.762, 1.410, -0.041); force (-0.380, 0.030, -0.223); work (0.006)
H18: at (-1.302, -0.039, -1.127); relaxed (-1.315, -0.051, -1.164); force (-0.395, -0.823, -1.227); work (0.030)
H19: at (0.878, 0.797, 0.898); relaxed (0.888, 0.797, 0.849); force (-0.219, -0.424, -1.033); work (0.024)
H20: at (1.017, -0.354, -1.990); relaxed (1.035, -0.359, -2.003); force (0.090, -0.055, -0.279); work (0.003)
H21: at (2.423, 0.170, -0.966); relaxed (2.442, 0.164, -0.964); force (0.983, 0.219, -0.045); work (0.009)
H22: at (1.716, -1.470, 0.763); relaxed (1.730, -1.460, 0.803); force (0.431, -0.003, 0.663); work (0.016)
H23: at (-0.524, -2.194, -1.176); relaxed (-0.519, -2.154, -1.180); force (-0.720, 0.545, -0.656); work (0.010)
H24: at (-0.543, -2.675, 0.514); relaxed (-0.509, -2.679, 0.499); force (0.113, 0.259, -0.223); work (0.003)
H25: at (0.298, -4.468, -0.940); relaxed (0.313, -4.467, -0.966); force (-1.196, -1.305, -0.424); work (-0.004)
H26: at (1.590, -3.911, 0.124); relaxed (1.601, -3.919, 0.108); force (-0.896, 0.118, -0.635); work (0.000)
H27: at (2.243, -2.590, -1.760); relaxed (2.249, -2.599, -1.751); force (-0.959, -1.318, 0.039); work (0.003)

Sum of the work: 0.520 eV. Energy above the relaxed shape: 0.520 eV